Computed forces (±0.009 eV/Å), one bond to hydrogen stretched or pressed. Atoms in the order of the SMILES, hydrogens last

molecule	bond	relaxed length (Å)	length (Å)	force on H, away from its neighbour (eV/Å)	energy above the relaxed shape (eV)
COC(=O)C(=O)CC(=O)c1ccco1	C1–H15	1.087	1.305	-4.012	0.537